One bond to hydrogen stretched or pressed: calculated positions (Å) and forces (eV/Å, ±0.009); atoms in the order of the SMILES, hydrogens last

molecule                                bond    relaxed length (Å)  length (Å)  force on H, away from its neighbour (eV/Å)  energy above the relaxed shape (eV)
Cc1ccc([C@@H]2C[C@@H]2c2ccc(Cl)cc2)cc1  C1–H18  1.091               1.309       -3.879                                      0.522
N#C[C@@H](CO)CF                         C4–H9   1.087               1.413       -4.591                                      1.013
COC(=O)c1cccnc1CCO                      C6–H17  1.079               1.294       -4.254                                      0.558
O=C(CS)O/N=C/[SiH3]                     C3–H10  1.085               0.955       6.512                                       0.371

# Cc1ccc([C@@H]2C[C@@H]2c2ccc(Cl)cc2)cc1

32
positions, forces
C -2.228 -1.764 3.234 -2.636 1.447 -1.234
C -1.032 -1.343 2.428 -0.221 0.024 -0.037
C -0.755 -1.940 1.197 0.006 -0.017 -0.006
C 0.325 -1.529 0.429 -0.001 -0.017 0.017
C 1.168 -0.507 0.870 -0.006 0.023 0.038
C 2.318 -0.070 0.032 -0.015 0.021 0.001
C 2.644 1.384 -0.125 0.006 0.012 0.010
C 2.077 0.633 -1.300 0.001 -0.017 -0.016
C 0.704 0.858 -1.813 0.003 -0.009 0.018
C 0.379 0.388 -3.087 0.019 -0.001 -0.031
C -0.901 0.523 -3.609 -0.006 -0.015 -0.009
C -1.879 1.136 -2.841 -0.007 0.010 0.009
Cl -3.486 1.300 -3.470 0.004 0.004 -0.004
C -1.588 1.620 -1.573 0.044 -0.017 -0.002
C -0.301 1.479 -1.068 -0.046 0.011 -0.017
C 0.902 0.081 2.104 -0.008 -0.034 -0.028
C -0.184 -0.333 2.872 0.029 0.044 0.038
H -3.319 -1.206 2.773 3.210 -1.673 1.396
H -2.369 -2.843 3.192 -0.181 0.084 -0.092
H -2.120 -1.474 4.278 -0.170 0.107 -0.070
H -1.402 -2.728 0.832 -0.004 0.011 -0.002
H 0.510 -1.989 -0.533 -0.004 -0.001 0.000
H 3.161 -0.749 0.027 0.011 -0.011 -0.004
H 3.681 1.680 -0.176 0.001 -0.001 0.003
H 1.995 2.093 0.367 0.001 -0.010 -0.008
H 2.787 0.375 -2.074 -0.008 0.006 0.007
H 1.143 -0.095 -3.684 -0.013 0.004 0.011
H -1.141 0.155 -4.596 0.005 0.008 0.013
H -2.361 2.094 -0.988 -0.010 0.010 0.006
H -0.095 1.850 -0.075 0.005 0.001 0.005
H 1.548 0.870 2.467 0.000 0.002 0.005
H -0.371 0.139 3.829 -0.009 -0.003 -0.017

# N#C[C@@H](CO)CF

13
positions, forces
N 2.248 -0.241 -1.499 -0.002 -0.001 0.007
C 1.414 -0.368 -0.709 0.002 0.052 -0.011
C 0.326 -0.451 0.268 -0.285 0.035 0.203
C 0.002 0.956 0.788 -2.970 -0.135 2.149
O -0.383 1.828 -0.250 -0.150 -0.220 0.320
C -0.888 -1.103 -0.381 -0.051 -0.028 0.030
F -1.850 -1.279 0.596 0.013 -0.057 -0.062
H 0.655 -1.074 1.101 -0.005 0.017 -0.002
H -1.100 0.860 1.667 3.601 0.295 -2.832
H 0.859 1.343 1.342 -0.221 0.025 0.180
H 0.393 2.044 -0.773 0.069 0.008 0.010
H -0.637 -2.079 -0.790 0.000 0.004 -0.004
H -1.298 -0.461 -1.157 -0.001 0.005 0.010

# COC(=O)c1cccnc1CCO

24
positions, forces
C -0.966 -3.399 1.065 -0.022 0.014 -0.039
O -0.132 -2.507 0.312 -0.083 -0.007 0.036
C -0.432 -1.211 0.458 -0.012 -0.025 0.010
O -1.354 -0.833 1.147 0.015 -0.006 -0.012
C 0.505 -0.341 -0.301 0.040 -0.236 0.098
C 1.797 -0.803 -0.555 1.068 -3.453 1.148
C 2.692 0.019 -1.214 0.099 -0.205 0.051
C 2.250 1.273 -1.611 -0.069 0.038 0.010
N 1.013 1.721 -1.404 -0.009 -0.016 0.010
C 0.141 0.938 -0.755 0.066 0.038 -0.055
C -1.219 1.548 -0.573 0.014 -0.002 0.016
C -1.240 2.513 0.611 -0.009 0.000 0.006
O -0.853 1.905 1.826 0.003 -0.021 0.007
H -0.879 -3.189 2.126 0.004 0.009 0.021
H -2.004 -3.287 0.762 0.018 -0.006 0.005
H -0.603 -4.393 0.835 0.003 -0.009 0.001
H 2.142 -1.986 -0.159 -1.130 3.890 -1.299
H 3.704 -0.299 -1.415 0.004 0.012 -0.005
H 2.916 1.953 -2.128 0.003 -0.024 0.009
H -1.981 0.786 -0.438 -0.011 -0.013 0.000
H -1.445 2.115 -1.475 0.003 -0.001 -0.005
H -2.242 2.945 0.692 -0.005 0.003 -0.005
H -0.535 3.323 0.428 0.004 0.006 -0.006
H -1.216 1.012 1.834 0.004 0.014 0.000

# O=C(CS)O/N=C/[SiH3]

15
positions, forces
O 0.460 -1.630 -2.763 -0.015 0.020 -0.043
C 0.269 -0.827 -1.897 0.009 0.000 0.189
C -0.377 0.513 -2.122 -0.323 -1.334 6.105
S -2.114 0.482 -1.599 -0.036 -0.001 0.038
O 0.627 -1.174 -0.622 0.008 -0.004 0.011
N 0.423 -0.145 0.335 0.001 -0.002 0.007
C 0.680 -0.586 1.505 -0.005 -0.011 -0.026
Si 0.479 0.617 2.927 -0.011 0.006 0.003
H 0.093 1.293 -1.536 0.007 -0.017 0.082
H -0.315 0.707 -3.055 0.342 1.348 -6.362
H -2.521 -0.381 -2.537 0.012 0.003 -0.007
H 0.991 -1.623 1.625 0.001 -0.003 0.005
H -0.545 0.090 3.846 0.008 0.002 -0.004
H 1.763 0.716 3.642 0.002 0.000 0.001
H 0.079 1.920 2.379 0.001 -0.005 0.002